Tautomers, computed (gas phase, 298.15 K, ±0.3 to 0.8 kcal/mol)

{"tautomer_a": "C=C(O)Oc1cocc1-c1ccccc1", "tautomer_b": "CC(=O)Oc1cocc1-c1ccccc1", "delta_h_a_to_b_kcal_per_mol": -25.5, "delta_g_a_to_b_kcal_per_mol": -26.0}
{"tautomer_a": "CC(O)C(=O)C=CCC#N", "tautomer_b": "CC(=O)C(O)C=CCC#N", "delta_h_a_to_b_kcal_per_mol": 0.0, "delta_g_a_to_b_kcal_per_mol": 0.0}
{"tautomer_a": "CC(O)=C(O)CC=CC#N", "tautomer_b": "CC(=O)C(O)C=CCC#N", "delta_h_a_to_b_kcal_per_mol": -8.0, "delta_g_a_to_b_kcal_per_mol": -8.4}
{"tautomer_a": "C=C(O)C(=O)CCCC#N", "tautomer_b": "CC(=O)C(O)C=CCC#N", "delta_h_a_to_b_kcal_per_mol": 6.3, "delta_g_a_to_b_kcal_per_mol": 5.3}
{"tautomer_a": "C=C(O)C(O)CC=CC#N", "tautomer_b": "CC(=O)C(O)C=CCC#N", "delta_h_a_to_b_kcal_per_mol": -12.6, "delta_g_a_to_b_kcal_per_mol": -12.6}
{"tautomer_a": "CC(=O)NC1CC=CC1=C(C)O", "tautomer_b": "CC(=O)NC1CCC=C1C(C)=O", "delta_h_a_to_b_kcal_per_mol": -4.2, "delta_g_a_to_b_kcal_per_mol": -5.1}
{"tautomer_a": "CC(O)=NC1CC=CC1=C(C)O", "tautomer_b": "CC(=O)NC1CCC=C1C(C)=O", "delta_h_a_to_b_kcal_per_mol": -20.4, "delta_g_a_to_b_kcal_per_mol": -21.8}
{"tautomer_a": "CC(=O)C1=CCCC1N=C(C)O", "tautomer_b": "CC(=O)NC1CCC=C1C(C)=O", "delta_h_a_to_b_kcal_per_mol": -9.8, "delta_g_a_to_b_kcal_per_mol": -11.0}
{"tautomer_a": "C=C(O)C1C=CCC1N=C(C)O", "tautomer_b": "CC(=O)NC1CCC=C1C(C)=O", "delta_h_a_to_b_kcal_per_mol": -26.6, "delta_g_a_to_b_kcal_per_mol": -28.1}
{"tautomer_a": "C=C(O)OOCc1ccc(C)cc1", "tautomer_b": "CC(=O)OOCc1ccc(C)cc1", "delta_h_a_to_b_kcal_per_mol": -23.2, "delta_g_a_to_b_kcal_per_mol": -23.7}
{"tautomer_a": "N=C1C=CC(=CC(C2CCC2)C2CC2)C=C1", "tautomer_b": "Nc1ccc(C=C(C2CCC2)C2CC2)cc1", "delta_h_a_to_b_kcal_per_mol": -17.0, "delta_g_a_to_b_kcal_per_mol": -16.4}
{"tautomer_a": "Fc1csc(=S)[nH]1", "tautomer_b": "Fc1csc(S)n1", "delta_h_a_to_b_kcal_per_mol": -1.4, "delta_g_a_to_b_kcal_per_mol": -1.9}
{"tautomer_a": "COC(=O)C1NC(O)=C1F", "tautomer_b": "COC(=O)C1NC(=O)C1F", "delta_h_a_to_b_kcal_per_mol": -32.0, "delta_g_a_to_b_kcal_per_mol": -32.1}
{"tautomer_a": "COC(O)=C1N=C(O)C1F", "tautomer_b": "COC(=O)C1NC(=O)C1F", "delta_h_a_to_b_kcal_per_mol": -42.7, "delta_g_a_to_b_kcal_per_mol": -42.6}
{"tautomer_a": "COC(O)=C1NC(=O)C1F", "tautomer_b": "COC(=O)C1NC(=O)C1F", "delta_h_a_to_b_kcal_per_mol": -29.5, "delta_g_a_to_b_kcal_per_mol": -29.0}
{"tautomer_a": "COC(=O)C1N=C(O)C1F", "tautomer_b": "COC(=O)C1NC(=O)C1F", "delta_h_a_to_b_kcal_per_mol": -14.6, "delta_g_a_to_b_kcal_per_mol": -15.0}
{"tautomer_a": "OC(=CCc1ccccc1)c1ccccc1", "tautomer_b": "O=C(CCc1ccccc1)c1ccccc1", "delta_h_a_to_b_kcal_per_mol": -10.7, "delta_g_a_to_b_kcal_per_mol": -11.1}
{"tautomer_a": "C=C(O)NC(CO)CO", "tautomer_b": "CC(=O)NC(CO)CO", "delta_h_a_to_b_kcal_per_mol": -27.9, "delta_g_a_to_b_kcal_per_mol": -28.8}
{"tautomer_a": "CC(O)=NC(CO)CO", "tautomer_b": "CC(=O)NC(CO)CO", "delta_h_a_to_b_kcal_per_mol": -11.8, "delta_g_a_to_b_kcal_per_mol": -12.7}
{"tautomer_a": "COC(=O)CNC=[N+]([O-])O", "tautomer_b": "COC(=O)CNC[N+](=O)[O-]", "delta_h_a_to_b_kcal_per_mol": -12.0, "delta_g_a_to_b_kcal_per_mol": -11.5}
{"tautomer_a": "COC(O)=CNC=[N+]([O-])O", "tautomer_b": "COC(=O)CNC[N+](=O)[O-]", "delta_h_a_to_b_kcal_per_mol": -38.2, "delta_g_a_to_b_kcal_per_mol": -36.8}
{"tautomer_a": "COC(O)=CNC[N+](=O)[O-]", "tautomer_b": "COC(=O)CNC[N+](=O)[O-]", "delta_h_a_to_b_kcal_per_mol": -24.1, "delta_g_a_to_b_kcal_per_mol": -24.0}
{"tautomer_a": "C#Cc1cccc(C(O)=CC#N)c1", "tautomer_b": "C#Cc1cccc(C(=O)CC#N)c1", "delta_h_a_to_b_kcal_per_mol": -2.7, "delta_g_a_to_b_kcal_per_mol": -2.9}
{"tautomer_a": "O=C(OC12CCCCC1CCCN2)c1c[nH]cn1", "tautomer_b": "O=C(OC12CCCCC1CCCN2)c1cnc[nH]1", "delta_h_a_to_b_kcal_per_mol": -4.0, "delta_g_a_to_b_kcal_per_mol": -4.0}
{"tautomer_a": "O=C(OC12CCCCC1CCCN2)C1C=NC=N1", "tautomer_b": "O=C(OC12CCCCC1CCCN2)c1cnc[nH]1", "delta_h_a_to_b_kcal_per_mol": -30.2, "delta_g_a_to_b_kcal_per_mol": -29.7}